Computed electron affinities of radicals (isolated molecules, 298.15 K, machine-learned potential, ±0.5 kcal/mol):

radical: anion; electron affinity (kcal/mol)
CC(C)CC(=O)[N]CC(=O)O: CC(C)CC(=O)[N-]CC(=O)O; 85.7
CC(C)CC(=O)N[CH]C(=O)O: CC(C)CC(=O)N[CH-]C(=O)O; 41.2
CC(C)CC(=O)NCC([O])=O: CC(C)CC(=O)NCC(=O)[O-]; 93.2
CC(C)[CH]C(=O)NCCN: CC(C)[CH-]C(=O)NCCN; 36.5
CC(C)CC(=O)[N]CCN: CC(C)CC(=O)[N-]CCN; 65.9
CC(C)CC(=O)NCC[NH]: CC(C)CC(=O)NCC[NH-]; 33.3
CC(C)[CH]C(=O)NCCc1ccccc1: CC(C)[CH-]C(=O)NCCc1ccccc1; 39.5
CC(C)CC(=O)[N]CCc1ccccc1: CC(C)CC(=O)[N-]CCc1ccccc1; 66.7
CC(C)[CH]C(=O)NCO: CC(C)[CH-]C(=O)NCO; 41.8
CC(C)CC(=O)[N]CO: CC(C)CC(=O)[N-]CO; 70.8
CC(C)CC(=O)NC[O]: CC(C)CC(=O)NC[O-]; 58.6
CC(C)[CH]C(=O)NCOc1ccccc1: CC(C)[CH-]C(=O)NCOc1ccccc1; 39.5
CC(C)CC(=O)[N]COc1ccccc1: CC(C)CC(=O)[N-]COc1ccccc1; 75.0
CC(C)[CH]C(=O)NC[N+](=O)[O-]: CC(C)[CH-]C(=O)NC[N+](=O)[O-]; 47.0
CC(C)CC(=O)[N]C[N+](=O)[O-]: CC(C)CC(=O)[N-]C[N+](=O)[O-]; 81.4
CC(C)[CH]C(=O)NCc1ccccc1: CC(C)[CH-]C(=O)NCc1ccccc1; 37.8
CC(C)CC(=O)[N]Cc1ccccc1: CC(C)CC(=O)[N-]Cc1ccccc1; 66.8
CC(C)C[N]C(=O)CBr: CC(C)C[N-]C(=O)CBr; 69.9
CC(C)CNC(=O)[CH]Br: CC(C)CNC(=O)[CH-]Br; 42.6
CC(C)C[N]C(=O)CC(=O)N=[N+]=[N-]: CC(C)C[N-]C(=O)CC(=O)N=[N+]=[N-]; 73.5
CC(C)CNC(=O)[CH]C(=O)N=[N+]=[N-]: CC(C)CNC(=O)[CH-]C(=O)N=[N+]=[N-]; 73.3
CC(C)C[N]C(=O)CC(=O)O: CC(C)C[N-]C(=O)CC(=O)O; 85.2
CC(C)CNC(=O)[CH]C(=O)O: CC(C)CNC(=O)[CH-]C(=O)O; 65.4
CC(C)CNC(=O)CC([O])=O: CC(C)CNC(=O)CC(=O)[O-]; 94.5
CC(C)C[N]C(=O)CC(C)(C)C: CC(C)C[N-]C(=O)CC(C)(C)C; 64.2
CC(C)CNC(=O)[CH]C(C)(C)C: CC(C)CNC(=O)[CH-]C(C)(C)C; 36.0
CC(C)C[N]C(=O)CC(F)(F)F: CC(C)C[N-]C(=O)CC(F)(F)F; 72.8
CC(C)CNC(=O)[CH]C(F)(F)F: CC(C)CNC(=O)[CH-]C(F)(F)F; 58.1